Computed reaction enthalpies from bond strengths (gas phase, 298.15 K, bond dissociation enthalpies in kJ/mol, from a machine-learned potential, ±2 kJ/mol)

CC(=O)C(C)N=[N+]=[N-] + hydrogen sulfide (S) → methanethiol (CS) + CC(C=O)N=[N+]=[N-]
Broken: C-C in CC(=O)C(C)N=[N+]=[N-] 353.9, S-H in hydrogen sulfide (S) 380.5
Formed: C-S in methanethiol (CS) 311.1, C-H in CC(C=O)N=[N+]=[N-] 372.9
ΔH = 734.4 - 684.0 = 50.4 kJ/mol